Conformers (calculated, gas phase, atoms numbered as in the SMILES, hydrogens last, ±0.4 kJ/mol)

**C=C(CO/C=C\C)C(=O)OC**

conformer  shape                                                                                       energy above the lowest (kJ/mol)
1          C1-C2-C3-O4 3°; C2-C3-O4-C5 80°; C3-O4-C5-C6 -170°; C1-C2-C8-O9 178°; C2-C8-O10-C11 179°    0.0
2          C1-C2-C3-O4 -1°; C2-C3-O4-C5 179°; C3-O4-C5-C6 170°; C1-C2-C8-O9 -179°; C2-C8-O10-C11 180°  1.4
3          C1-C2-C3-O4 -1°; C2-C3-O4-C5 179°; C3-O4-C5-C6 165°; C1-C2-C8-O9 1°; C2-C8-O10-C11 -180°    3.6
4          C1-C2-C3-O4 113°; C2-C3-O4-C5 -72°; C3-O4-C5-C6 150°; C1-C2-C8-O9 -13°; C2-C8-O10-C11 179°  6.6
5          C1-C2-C3-O4 93°; C2-C3-O4-C5 79°; C3-O4-C5-C6 -159°; C1-C2-C8-O9 166°; C2-C8-O10-C11 179°   6.6

**C=C(CO/C=C/C)S(C)(=O)=O**

conformer  shape                                                                    energy above the lowest (kJ/mol)
1          C1-C2-C3-O4 -115°; C2-C3-O4-C5 -179°; C3-O4-C5-C6 1°; C1-C2-S8-C9 108°   0.0
2          C1-C2-C3-O4 9°; C2-C3-O4-C5 -179°; C3-O4-C5-C6 0°; C1-C2-S8-C9 -102°     3.1
3          C1-C2-C3-O4 -126°; C2-C3-O4-C5 77°; C3-O4-C5-C6 0°; C1-C2-S8-C9 113°     3.7
4          C1-C2-C3-O4 -116°; C2-C3-O4-C5 70°; C3-O4-C5-C6 -162°; C1-C2-S8-C9 111°  4.6

**C=C(CO/C=C/C)c1ccc(C#N)cc1**

conformer  shape                                                                   energy above the lowest (kJ/mol)
1          C1-C2-C3-O4 -128°; C2-C3-O4-C5 -177°; C3-O4-C5-C6 -1°; C1-C2-C8-C9 29°  0.0
2          C1-C2-C3-O4 103°; C2-C3-O4-C5 178°; C3-O4-C5-C6 1°; C1-C2-C8-C9 -151°   0.3
3          C1-C2-C3-O4 144°; C2-C3-O4-C5 -70°; C3-O4-C5-C6 -2°; C1-C2-C8-C9 146°   1.4
4          C1-C2-C3-O4 -1°; C2-C3-O4-C5 179°; C3-O4-C5-C6 -1°; C1-C2-C8-C9 140°    1.7

**C=C(CO/C=C\C)c1ccc([N+](=O)[O-])cc1**

conformer  shape                                                                                           energy above the lowest (kJ/mol)
1          C1-C2-C3-O4 -133°; C2-C3-O4-C5 65°; C3-O4-C5-C6 -142°; C1-C2-C8-C9 -146°; C10-C11-N12-O13 2°    0.0
2          C1-C2-C3-O4 134°; C2-C3-O4-C5 -65°; C3-O4-C5-C6 139°; C1-C2-C8-C9 143°; C10-C11-N12-O13 -3°     0.0
3          C1-C2-C3-O4 129°; C2-C3-O4-C5 175°; C3-O4-C5-C6 -159°; C1-C2-C8-C9 152°; C10-C11-N12-O13 -180°  4.3
4          C1-C2-C3-O4 103°; C2-C3-O4-C5 174°; C3-O4-C5-C6 -165°; C1-C2-C8-C9 29°; C10-C11-N12-O13 -179°   4.4

**C=C(CO/C=C/C)c1ccncc1**

conformer  shape                                                                   energy above the lowest (kJ/mol)
1          C1-C2-C3-O4 -127°; C2-C3-O4-C5 -176°; C3-O4-C5-C6 -1°; C1-C2-C8-C9 27°  0.0
2          C1-C2-C3-O4 103°; C2-C3-O4-C5 178°; C3-O4-C5-C6 1°; C1-C2-C8-C9 26°     0.3
3          C1-C2-C3-O4 -5°; C2-C3-O4-C5 179°; C3-O4-C5-C6 1°; C1-C2-C8-C9 -149°    0.5
4          C1-C2-C3-O4 142°; C2-C3-O4-C5 -70°; C3-O4-C5-C6 -3°; C1-C2-C8-C9 -33°   1.7

**C=C(CO/C=C/C1CC1)C(C)=O**

conformer  shape                                                                                     energy above the lowest (kJ/mol)
1          C1-C2-C3-O4 -1°; C2-C3-O4-C5 -180°; C3-O4-C5-C6 1°; C5-C6-C7-C8 -30°; C1-C2-C10-C11 0°    0.0
2          C1-C2-C3-O4 5°; C2-C3-O4-C5 82°; C3-O4-C5-C6 -6°; C5-C6-C7-C8 -146°; C1-C2-C10-C11 0°     1.5
3          C1-C2-C3-O4 5°; C2-C3-O4-C5 82°; C3-O4-C5-C6 -6°; C5-C6-C7-C8 103°; C1-C2-C10-C11 0°      3.6
4          C1-C2-C3-O4 -4°; C2-C3-O4-C5 -83°; C3-O4-C5-C6 6°; C5-C6-C7-C8 -34°; C1-C2-C10-C11 -1°    3.7
5          C1-C2-C3-O4 115°; C2-C3-O4-C5 178°; C3-O4-C5-C6 0°; C5-C6-C7-C8 102°; C1-C2-C10-C11 165°  10.2